Isomers (computed, gas phase, 298.15 K)

**C4H11NO2Si (±0.18 kcal/mol)**

isomer	ΔH relative to the lowest isomer listed (kcal/mol)
OCC/C(C[SiH3])=N/O	0.0
OCC/C(C[SiH3])=N\O	2.9

**C13H24Si (±0.2 kcal/mol)**

isomer	ΔH relative to the lowest isomer listed (kcal/mol)
C=C[C@@H](C[C@H](C=C)[Si](C)(C)C)C1CC1	0.0
C=C[C@H](C[C@H](C=C)C1CC1)[Si](C)(C)C	0.5

**C12H9ClF4N6 (±0.3 kcal/mol)**

isomer	ΔH relative to the lowest isomer listed (kcal/mol)
NNc1ccc(Cl)cc1/C(=C\c1c(N)nnnc1F)C(F)(F)F	0.0
NNc1ccc(Cl)cc1/C(=C/c1c(N)nnnc1F)C(F)(F)F	5.5

**C6H11ClO2 (±0.19 kcal/mol)**

isomer	ΔH relative to the lowest isomer listed (kcal/mol)
C=CC[C@@H](O)[C@H](O)CCl	0.0
C=CC[C@@H](O)[C@@H](O)CCl	0.1

**C5H9NOSi (±0.18 kcal/mol)**

isomer	ΔH relative to the lowest isomer listed (kcal/mol)
CC(=O)/C=C/C=N/[SiH3]	0.0
CC(=O)/C=C\C=N\[SiH3]	2.1
CC(=O)/C=C/C=N\[SiH3]	2.2
CC(=O)/C=C\C=N/[SiH3]	5.3

**C3H10N4O (±0.18 kcal/mol)**

isomer	ΔH relative to the lowest isomer listed (kcal/mol)
C[C@@]1(NN)O[C@H]1NN	0.0
C[C@@]1(NN)O[C@@H]1NN	1.0

**C10H9FS (±0.2 kcal/mol)**

isomer	ΔH relative to the lowest isomer listed (kcal/mol)
C=C(/C=C/S)c1ccc(F)cc1	0.0
C=C(/C=C\S)c1ccc(F)cc1	0.9

**C3H6N2O (±0.16 kcal/mol)**

isomer	ΔH relative to the lowest isomer listed (kcal/mol)
C/N=C/C(N)=O	0.0
C/N=C\C(N)=O	8.8